## Calculated geometry (gas phase, Å, at the energy minimum)

30
C12H17N
H 3.232 2.411 1.810
C 1.837 0.976 1.046
C 1.658 -0.170 0.273
H -1.627 2.083 -0.952
H -4.116 0.529 -0.120
C -1.786 1.128 -1.452
C 2.767 -0.759 -0.334
H -3.259 -1.171 -1.710
C 0.314 -0.781 0.105
H -2.635 1.219 -2.129
C 4.208 0.927 0.605
H 4.887 -0.679 -0.647
H 2.634 -1.646 -0.940
H -2.999 1.322 1.006
H 0.227 -1.449 -0.745
H -1.550 -1.544 -1.859
C -0.550 -1.135 1.271
C -2.332 -1.282 -1.148
H -1.169 -2.019 1.177
H 0.970 1.440 1.498
C 3.105 1.520 1.211
C -2.033 0.032 -0.424
H -2.470 -2.112 -0.456
H -3.392 -0.390 1.205
C 4.036 -0.215 -0.169
H -0.897 0.901 -2.043
H -0.197 -0.914 2.270
N -0.845 0.024 0.451
H 5.193 1.355 0.730
C -3.210 0.397 0.471

Structure: CC(C)(C)[N@@]1C[C@@H]1c1ccccc1

10
C4H4O2
C 0.300 0.608 0.196
C -0.810 -1.302 0.073
H 1.312 2.215 0.065
H -1.386 -2.204 0.171
H 0.924 0.436 -1.946
H -0.802 -0.219 1.969
C -0.505 -0.307 0.940
O -0.261 -1.079 -1.144
O 0.805 1.750 0.733
C 0.423 0.102 -1.057

Structure: Oc1ccoc1

20
C8H6F3NO2
H -1.308 2.773 -0.313
O 1.653 -1.733 -1.701
H 1.546 -3.789 -1.799
F -3.381 1.687 0.814
H 0.218 -0.907 1.129
H 0.263 -3.580 0.606
H 2.182 0.675 -2.056
C 1.543 0.575 -1.183
N 1.141 1.646 -0.618
C 1.235 -0.788 -0.805
C -2.118 1.602 1.260
C -1.160 1.781 0.111
H -1.413 1.052 -0.659
C 0.651 -2.790 -0.010
F -1.987 0.400 1.833
C 0.617 -1.393 0.256
C 0.299 1.621 0.498
O 0.700 1.577 1.633
C 1.287 -2.934 -1.202
F -1.969 2.526 2.203

Structure: O=C(CC(F)(F)F)/N=C\c1ccco1